## Computed conformers (isolated molecules, atoms numbered as in the SMILES, hydrogens last, ±0.1 kcal/mol)

### O=C(COc1ccccn1)N(/C=N\O)c1csnc1OC(F)(F)F

conformer,shape,relative energy (kcal/mol)
1,O1-C2-C3-O4 157°; C2-C3-O4-C5 -65°; C3-O4-C5-C6 -175°; O1-C2-N11-C12 -12°; C2-N11-C12-N13 151°,0.00
2,O1-C2-C3-O4 43°; C2-C3-O4-C5 63°; C3-O4-C5-C6 -177°; O1-C2-N11-C12 -161°; C2-N11-C12-N13 -152°,1.91
3,O1-C2-C3-O4 150°; C2-C3-O4-C5 -60°; C3-O4-C5-C6 179°; O1-C2-N11-C12 163°; C2-N11-C12-N13 149°,3.48
4,O1-C2-C3-O4 124°; C2-C3-O4-C5 136°; C3-O4-C5-C6 175°; O1-C2-N11-C12 173°; C2-N11-C12-N13 151°,3.59

### C=C[C@@]1(F)Sc2nsnc2[C@@H]1[C@@H](NO)[C@@H](O)P(C)C

conformer,shape,relative energy (kcal/mol)
1,C1-C2-C3-F4 -1°; C10-C11-C12-N13 -40°; C11-C12-N13-O14 -162°; C12-N13-O14-H26 123°; C11-C12-C15-O16 -74°; hydrogen bond O16-H···N9 2.06 Å,0.00
2,C1-C2-C3-F4 0°; C10-C11-C12-N13 -9°; C11-C12-N13-O14 -65°; C12-N13-O14-H26 -119°; C11-C12-C15-O16 177°; hydrogen bond N13-H···N9 2.19 Å,1.36
3,C1-C2-C3-F4 137°; C10-C11-C12-N13 11°; C11-C12-N13-O14 79°; C12-N13-O14-H26 -101°; C11-C12-C15-O16 -52°; hydrogen bond O14-H···N9 2.05 Å; hydrogen bond O16-H···O14 1.91 Å,2.69
4,C1-C2-C3-F4 4°; C10-C11-C12-N13 28°; C11-C12-N13-O14 68°; C12-N13-O14-H26 -106°; C11-C12-C15-O16 32°; hydrogen bond O14-H···N9 2.07 Å,3.58
5,C1-C2-C3-F4 -5°; C10-C11-C12-N13 -17°; C11-C12-N13-O14 -52°; C12-N13-O14-H26 -111°; C11-C12-C15-O16 51°; hydrogen bond N13-H···N9 2.28 Å,3.76

### C=C[C@@]1(F)Sc2nsnc2[C@H]1[C@@H](NO)[C@@H](O)P(C)C

conformer,shape,relative energy (kcal/mol)
1,C1-C2-C3-F4 3°; C10-C11-C12-N13 -162°; C11-C12-N13-O14 60°; C12-N13-O14-H26 105°; C11-C12-C15-O16 83°,0.00
2,C1-C2-C3-F4 0°; C10-C11-C12-N13 79°; C11-C12-N13-O14 -75°; C12-N13-O14-H26 119°; C11-C12-C15-O16 53°,1.73
3,C1-C2-C3-F4 -2°; C10-C11-C12-N13 -64°; C11-C12-N13-O14 -158°; C12-N13-O14-H26 -110°; C11-C12-C15-O16 126°,1.74
4,C1-C2-C3-F4 2°; C10-C11-C12-N13 -80°; C11-C12-N13-O14 -58°; C12-N13-O14-H26 -124°; C11-C12-C15-O16 46°,2.11
5,C1-C2-C3-F4 -1°; C10-C11-C12-N13 -176°; C11-C12-N13-O14 61°; C12-N13-O14-H26 -123°; C11-C12-C15-O16 82°; hydrogen bond O16-H···N9 2.22 Å,4.09

### COc1ccc([C@@](N)(O)CC(=O)O)cc1

conformer,shape,relative energy (kcal/mol)
1,C1-O2-C3-C4 -180°; C5-C6-C7-N8 42°; C6-C7-N8-H21 57°; C6-C7-O9-H23 177°; C6-C7-C10-C11 -178°; hydrogen bond O9-H···O12 2.09 Å,0.00
2,C1-O2-C3-C4 0°; C5-C6-C7-N8 40°; C6-C7-N8-H21 175°; C6-C7-O9-H23 177°; C6-C7-C10-C11 -178°; hydrogen bond O9-H···O12 2.09 Å,0.10
3,C1-O2-C3-C4 1°; C5-C6-C7-N8 32°; C6-C7-N8-H21 40°; C6-C7-O9-H23 -158°; C6-C7-C10-C11 60°; hydrogen bond N8-H···O12 2.15 Å,2.64
4,C1-O2-C3-C4 -179°; C5-C6-C7-N8 35°; C6-C7-N8-H21 39°; C6-C7-O9-H23 -157°; C6-C7-C10-C11 60°; hydrogen bond N8-H···O12 2.15 Å,2.65